Bond dissociation enthalpies (computed, isolated molecules, 298.15 K, machine-learned potential, ±0.5 kcal/mol)

CCOc1cccc(C)c1

bond	radicals formed	bond dissociation enthalpy (kcal/mol)
C-C	[CH3] + [CH2]Oc1cccc(C)c1	88.7
C-O	[CH2]C + Cc1cccc([O])c1	66.7
C-O	CC[O] + Cc1c[c]ccc1	101.9
C-C	CCOc1c[c]ccc1 + [CH3]	102.9
C-H	[CH2]COc1cccc(C)c1 + [H]	102.8
C-H	C[CH]Oc1cccc(C)c1 + [H]	96.1
C-H	CCOc1[c]ccc(C)c1 + [H]	112.8
C-H	CCOc1c[c]cc(C)c1 + [H]	112.3
C-H	CCOc1cc[c]c(C)c1 + [H]	113.4
C-H	[CH2]c1cccc(OCC)c1 + [H]	89.4
C-H	CCOc1[c]c(C)ccc1 + [H]	112.5

CCOc1cccc(CC)c1

bond	radicals formed	bond dissociation enthalpy (kcal/mol)
C-C	[CH3] + [CH2]Oc1cccc(CC)c1	88.7
C-O	[CH2]C + CCc1cccc([O])c1	66.9
C-O	CC[O] + CCc1c[c]ccc1	101.9
C-C	CCOc1c[c]ccc1 + [CH2]C	101.9
C-C	[CH2]c1cccc(OCC)c1 + [CH3]	77.4
C-H	[CH2]COc1cccc(CC)c1 + [H]	102.8
C-H	C[CH]Oc1cccc(CC)c1 + [H]	96.0
C-H	CCOc1[c]ccc(CC)c1 + [H]	112.8
C-H	CCOc1c[c]cc(CC)c1 + [H]	112.2
C-H	CCOc1cc[c]c(CC)c1 + [H]	113.5
C-H	C[CH]c1cccc(OCC)c1 + [H]	87.9
C-H	[CH2]Cc1cccc(OCC)c1 + [H]	101.7
C-H	CCOc1[c]c(CC)ccc1 + [H]	112.4

CCOc1cccc(CN)c1

bond	radicals formed	bond dissociation enthalpy (kcal/mol)
C-C	[CH3] + [CH2]Oc1cccc(CN)c1	88.8
C-O	[CH2]C + NCc1cccc([O])c1	66.8
C-O	CC[O] + NCc1c[c]ccc1	102.3
C-C	CCOc1c[c]ccc1 + [CH2]N	95.2
C-N	[CH2]c1cccc(OCC)c1 + [NH2]	73.3
C-H	[CH2]COc1cccc(CN)c1 + [H]	102.7
C-H	C[CH]Oc1cccc(CN)c1 + [H]	96.2
C-H	CCOc1[c]ccc(CN)c1 + [H]	113.1
C-H	CCOc1c[c]cc(CN)c1 + [H]	112.5
C-H	CCOc1cc[c]c(CN)c1 + [H]	113.6
C-H	CCOc1cccc([CH]N)c1 + [H]	80.6
N-H	CCOc1cccc(C[NH])c1 + [H]	100.6
C-H	CCOc1[c]c(CN)ccc1 + [H]	112.7

CCOc1cccc(Cc2ccccc2)c1

bond	radicals formed	bond dissociation enthalpy (kcal/mol)
C-C	[CH3] + [CH2]Oc1cccc(Cc2ccccc2)c1	88.8
C-O	[CH2]C + [O]c1cccc(Cc2ccccc2)c1	67.0
C-O	CC[O] + [c]1cccc(Cc2ccccc2)c1	102.3
C-C	CCOc1c[c]ccc1 + [CH2]c1ccccc1	90.7
C-C	[CH2]c1cccc(OCC)c1 + [c]1ccccc1	90.7
C-H	[CH2]COc1cccc(Cc2ccccc2)c1 + [H]	102.7
C-H	C[CH]Oc1cccc(Cc2ccccc2)c1 + [H]	96.2
C-H	CCOc1[c]ccc(Cc2ccccc2)c1 + [H]	113.1
C-H	CCOc1c[c]cc(Cc2ccccc2)c1 + [H]	112.5
C-H	CCOc1cc[c]c(Cc2ccccc2)c1 + [H]	113.6
C-H	CCOc1cccc([CH]c2ccccc2)c1 + [H]	83.0
C-H	CCOc1cccc(Cc2[c]cccc2)c1 + [H]	112.6
C-H	CCOc1cccc(Cc2c[c]ccc2)c1 + [H]	112.4
C-H	CCOc1cccc(Cc2cc[c]cc2)c1 + [H]	112.8
C-H	CCOc1[c]c(Cc2ccccc2)ccc1 + [H]	112.9